Reaction thermochemistry, calculated (isolated molecules, 298.15 K, ±3 kJ/mol):

reaction	heat of reaction (kJ/mol)	ΔG (kJ/mol)	log10 K
C=Cc1ccccc1F + Cl (hydrogen chloride) → Fc1ccccc1CCCl	-57	-13	2.2
C=Cc1ccccc1F + Br (hydrogen bromide) → Fc1ccccc1CCBr	-66	-21	3.7
C=Cc1ccccc1F + [H][H] (hydrogen) → CCc1ccccc1F	-122	-85	15.0
C=Cc1ccccc1F + C (methane) → C=C (ethylene) + Cc1ccccc1F	24	20	-3.5
C=Cc1ccccc1F + ClCl (chlorine) → C=Cc1ccc(Cl)cc1F + Cl (hydrogen chloride)	-120	-118	20.7
C=Cc1ccccc1F + O[N+](=O)[O-] (nitric acid) → C=Cc1ccc([N+](=O)[O-])cc1F + O (water)	-123	-117	20.5
C=Cc1ccccc1F + Br (hydrogen bromide) → CC(Br)c1ccccc1F	-67	-21	3.7
C=Cc1ccccc1F + ClCl (chlorine) → C=Cc1cc(Cl)ccc1F + Cl (hydrogen chloride)	-120	-118	20.6